## Tautomeric equilibria, calculated (isolated molecules, 298.15 K, from a machine-learned potential, ±0.5 kcal/mol)

tautomer A: tautomer B, ΔH (A to B) (kcal/mol), ΔG (A to B) (kcal/mol), B at equilibrium (%)
C[Si](C)(C)C1CCC1=O: C[Si](C)(C)C1=C(O)CC1, 14.0, 14.0, <1
C[Si](C)(C)C1CCC1=O: C[Si](C)(C)C1CC=C1O, 17.3, 17.2, <1
Cc1ccc(C2CCC2=O)cc1: Cc1ccc(C2CC=C2O)cc1, 14.3, 14.2, <1
Cc1ccc(C2CCC2=O)cc1: Cc1ccc(C2=C(O)CC2)cc1, 9.3, 9.1, <1